Calculated electron affinities of radicals (isolated molecules, 298.15 K, ±0.6 kcal/mol):

radical                      anion                         electron affinity (kcal/mol)
CN(C)[C](O)C(=O)OCCc1ccccc1  CN(C)[C-](O)C(=O)OCCc1ccccc1  25.1
CN(C)C([O])C(=O)OCCc1ccccc1  CN(C)C([O-])C(=O)OCCc1ccccc1  67.3